# Computed deprotonation enthalpies (gas phase, 298.15 K, from a machine-learned potential, ±2 kJ/mol)

## OC(F)(F)c1nnsn1

ion formed	atom	deprotonation enthalpy (kJ/mol)
[O-]C(F)(F)c1nnsn1	O	1371.1

## OB(O)Cc1cnon1

ion formed	atom	deprotonation enthalpy (kJ/mol)
[O-]B(O)Cc1cnon1	O	1439.8

## CCCCCC[N+](=O)[O-]

ion formed	atom	deprotonation enthalpy (kJ/mol)
CCCCC[CH-][N+](=O)[O-]	C	1487.0

## CC(=O)OC(C)COC(F)(F)F

ion formed	atom	deprotonation enthalpy (kJ/mol)
[CH2-]C(=O)OC(C)COC(F)(F)F	C	1520.7